## Calculated reaction enthalpies from bond strengths (isolated molecules, 298.15 K, bond dissociation enthalpies in kcal/mol, ±0.5 kcal/mol)

CS(=O)(=O)CC=CC(=O)O + [H][H] -> CS(C)(=O)=O + C=CC(=O)O
Broken: C-C in CS(=O)(=O)CC=CC(=O)O 105.6, H-H in [H][H] 104.1
Formed: C-H in CS(C)(=O)=O 104.6, C-H in C=CC(=O)O 112.2
ΔH = 209.7 - 216.8 = -7.1 kcal/mol